**Computed conformers (gas phase, atoms numbered as in the SMILES, hydrogens last, from a machine-learned potential, ±0.004 eV)**

CC(=O)N1CCCCS[C@H]1[C@H](C)CN(C)[C@]1(NN)[C@@H](Cl)C[C@]1(S)Br:

| conformer | shape | ΔE (eV) |
| --- | --- | --- |
| 1 | C1-C2-N4-C5 -15°; S9-C10-C11-C12 -167°; C10-C11-C13-N14 180°; C11-C13-N14-C15 -115°; C13-N14-C16-N17 62° | 0.000 |
| 2 | C1-C2-N4-C5 172°; S9-C10-C11-C12 -164°; C10-C11-C13-N14 -169°; C11-C13-N14-C15 91°; C13-N14-C16-N17 152° | 0.018 |
| 3 | C1-C2-N4-C5 -4°; S9-C10-C11-C12 -50°; C10-C11-C13-N14 -176°; C11-C13-N14-C15 -109°; C13-N14-C16-N17 -75° | 0.045 |
| 4 | C1-C2-N4-C5 -16°; S9-C10-C11-C12 175°; C10-C11-C13-N14 65°; C11-C13-N14-C15 -111°; C13-N14-C16-N17 85° | 0.081 |
| 5 | C1-C2-N4-C5 -6°; S9-C10-C11-C12 53°; C10-C11-C13-N14 -167°; C11-C13-N14-C15 -101°; C13-N14-C16-N17 -87° | 0.120 |

CC(=O)N1CCCCS[C@H]1[C@@H](C)CN(C)[C@]1(NN)[C@@H](Cl)C[C@@]1(S)Br:

| conformer | shape | ΔE (eV) |
| --- | --- | --- |
| 1 | C1-C2-N4-C5 -15°; S9-C10-C11-C12 -73°; C10-C11-C13-N14 161°; C11-C13-N14-C15 126°; C13-N14-C16-N17 150° | 0.000 |
| 2 | C1-C2-N4-C5 -177°; S9-C10-C11-C12 177°; C10-C11-C13-N14 81°; C11-C13-N14-C15 -124°; C13-N14-C16-N17 -74°; hydrogen bond N18-H···N14 2.27 Å | 0.018 |
| 3 | C1-C2-N4-C5 -8°; S9-C10-C11-C12 -73°; C10-C11-C13-N14 61°; C11-C13-N14-C15 60°; C13-N14-C16-N17 48° | 0.076 |
| 4 | C1-C2-N4-C5 15°; S9-C10-C11-C12 177°; C10-C11-C13-N14 176°; C11-C13-N14-C15 -65°; C13-N14-C16-N17 60° | 0.082 |
| 5 | C1-C2-N4-C5 176°; S9-C10-C11-C12 -65°; C10-C11-C13-N14 171°; C11-C13-N14-C15 86°; C13-N14-C16-N17 -39° | 0.226 |

CC(=O)N1CCCCS[C@H]1[C@@H](C)CN(C)[C@@]1(NN)[C@H](Cl)C[C@]1(S)Br:

| conformer | shape | ΔE (eV) |
| --- | --- | --- |
| 1 | C1-C2-N4-C5 -12°; S9-C10-C11-C12 71°; C10-C11-C13-N14 -179°; C11-C13-N14-C15 -66°; C13-N14-C16-N17 -123° | 0.000 |
| 2 | C1-C2-N4-C5 176°; S9-C10-C11-C12 177°; C10-C11-C13-N14 -178°; C11-C13-N14-C15 -56°; C13-N14-C16-N17 49° | 0.005 |
| 3 | C1-C2-N4-C5 15°; S9-C10-C11-C12 164°; C10-C11-C13-N14 -53°; C11-C13-N14-C15 104°; C13-N14-C16-N17 -88° | 0.099 |
| 4 | C1-C2-N4-C5 175°; S9-C10-C11-C12 175°; C10-C11-C13-N14 169°; C11-C13-N14-C15 118°; C13-N14-C16-N17 -94° | 0.114 |
| 5 | C1-C2-N4-C5 -4°; S9-C10-C11-C12 174°; C10-C11-C13-N14 80°; C11-C13-N14-C15 -135°; C13-N14-C16-N17 -127° | 0.160 |

C=C[C@H](O)S(C)(=O)=O:

| conformer | shape | ΔE (eV) |
| --- | --- | --- |
| 1 | C1-C2-C3-O4 1°; C2-C3-O4-H13 -175°; C2-C3-S5-C6 56° | 0.000 |
| 2 | C1-C2-C3-O4 -4°; C2-C3-O4-H13 -64°; C2-C3-S5-C6 -170° | 0.048 |
| 3 | C1-C2-C3-O4 -154°; C2-C3-O4-H13 -171°; C2-C3-S5-C6 49°; hydrogen bond O4-H···O8 2.27 Å | 0.051 |
| 4 | C1-C2-C3-O4 -126°; C2-C3-O4-H13 -62°; C2-C3-S5-C6 -175° | 0.097 |
| 5 | C1-C2-C3-O4 -131°; C2-C3-O4-H13 -165°; C2-C3-S5-C6 -78°; hydrogen bond O4-H···O7 2.24 Å | 0.126 |

16
C=C[C@H](O)S(C)(=O)=O conformer 1, 0.000 eV
C -1.891 -1.248 0.487
C -0.622 -1.346 0.101
C 0.487 -0.575 0.732
O 0.026 0.232 1.773
S 1.346 0.462 -0.479
C 0.081 1.469 -1.182
O 1.893 -0.391 -1.492
O 2.207 1.312 0.302
H -2.659 -1.832 0.002
H -2.178 -0.595 1.297
H -0.322 -2.005 -0.704
H 1.292 -1.251 1.046
H 0.776 0.757 2.077
H 0.600 2.198 -1.799
H -0.578 0.851 -1.782
H -0.457 1.962 -0.377

16
C=C[C@H](O)S(C)(=O)=O conformer 2, 0.048 eV
C 1.677 -2.026 0.701
C 1.166 -0.827 0.963
C -0.182 -0.395 0.471
O -0.835 -1.300 -0.368
S 0.024 1.165 -0.431
C -1.636 1.707 -0.689
O 0.690 2.104 0.425
O 0.582 0.815 -1.708
H 1.129 -2.761 0.128
H 2.654 -2.301 1.070
H 1.710 -0.096 1.546
H -0.850 -0.175 1.305
H -0.300 -1.378 -1.168
H -2.079 1.962 0.269
H -1.561 2.588 -1.321
H -2.187 0.918 -1.192

16
C=C[C@H](O)S(C)(=O)=O conformer 3, 0.051 eV
C 0.613 -2.029 -1.098
C 0.607 -1.312 0.023
C 1.015 0.121 0.079
O 1.462 0.432 1.368
S -0.340 1.249 -0.353
C -1.705 0.709 0.625
O -0.653 1.071 -1.739
O 0.081 2.536 0.139
H 0.935 -1.601 -2.037
H 0.285 -3.057 -1.101
H 0.283 -1.734 0.966
H 1.750 0.357 -0.699
H 1.573 1.390 1.408
H -1.389 0.662 1.664
H -2.477 1.463 0.496
H -2.042 -0.256 0.260

16
C=C[C@H](O)S(C)(=O)=O conformer 4, 0.097 eV
C -0.394 -1.717 -2.080
C 0.439 -0.998 -1.333
C 0.011 0.228 -0.596
O 0.783 1.367 -0.878
S 0.141 -0.100 1.182
C -0.527 1.360 1.916
O 1.553 -0.136 1.458
O -0.695 -1.211 1.524
H -1.435 -1.440 -2.186
H -0.059 -2.602 -2.599
H 1.478 -1.283 -1.220
H -1.030 0.470 -0.805
H 1.685 1.178 -0.594
H -1.591 1.403 1.704
H -0.355 1.256 2.984
H -0.003 2.225 1.522

CC#C/C=C\CC(C)=O:

| conformer | shape | ΔE (eV) |
| --- | --- | --- |
| 1 | C4-C5-C6-C7 104°; C5-C6-C7-C8 -83° | 0.000 |
| 2 | C4-C5-C6-C7 104°; C5-C6-C7-C8 -83° | 0.000 |
| 3 | C4-C5-C6-C7 -137°; C5-C6-C7-C8 167° | 0.021 |
| 4 | C4-C5-C6-C7 -143°; C5-C6-C7-C8 165° | 0.022 |

19
CC#C/C=C\CC(C)=O conformer 1, 0.000 eV
C 2.652 -0.981 1.896
C 1.535 -0.098 1.578
C 0.616 0.643 1.316
C -0.480 1.508 1.025
C -0.991 1.681 -0.203
C -0.504 0.982 -1.435
C -1.486 -0.123 -1.800
C -1.322 -1.424 -1.061
O -2.355 0.055 -2.623
H 2.823 -1.694 1.093
H 3.565 -0.406 2.041
H 2.454 -1.537 2.810
H -0.913 2.044 1.859
H -1.839 2.344 -0.321
H 0.482 0.555 -1.248
H -0.458 1.675 -2.273
H -2.178 -2.067 -1.240
H -0.415 -1.916 -1.417
H -1.188 -1.242 0.005

19
CC#C/C=C\CC(C)=O conformer 2, 0.000 eV
C -1.455 0.384 3.058
C -1.228 0.767 1.669
C -1.039 1.090 0.519
C -0.842 1.461 -0.844
C 0.266 1.177 -1.545
C 1.442 0.419 -1.011
C 1.417 -0.996 -1.572
C 0.530 -1.978 -0.855
O 2.062 -1.295 -2.551
H -0.562 0.555 3.656
H -2.270 0.965 3.487
H -1.715 -0.671 3.129
H -1.647 2.001 -1.324
H 0.314 1.483 -2.582
H 1.394 0.387 0.078
H 2.372 0.885 -1.330
H 0.422 -2.884 -1.443
H -0.442 -1.532 -0.648
H 0.982 -2.219 0.109

19
CC#C/C=C\CC(C)=O conformer 3, 0.021 eV
C 2.561 -0.048 -2.817
C 1.346 0.492 -2.215
C 0.340 0.941 -1.717
C -0.854 1.484 -1.154
C -1.276 1.237 0.094
C -0.555 0.363 1.062
C -1.470 -0.563 1.841
C -0.785 -1.663 2.610
O -2.672 -0.423 1.854
H 2.503 -1.132 -2.897
H 2.707 0.358 -3.816
H 3.433 0.203 -2.216
H -1.441 2.131 -1.792
H -2.202 1.681 0.432
H -0.034 0.971 1.812
H 0.220 -0.221 0.563
H -1.491 -2.146 3.278
H 0.061 -1.269 3.172
H -0.391 -2.396 1.905

19
CC#C/C=C\CC(C)=O conformer 4, 0.022 eV
C 1.002 2.406 -2.810
C 1.268 1.774 -1.522
C 1.491 1.253 -0.454
C 1.777 0.652 0.809
C 1.089 -0.376 1.324
C -0.068 -1.030 0.649
C -1.170 -1.450 1.604
C -2.491 -1.795 0.969
O -0.995 -1.517 2.800
H 1.875 2.957 -3.155
H 0.169 3.103 -2.733
H 0.752 1.660 -3.562
H 2.605 1.066 1.368
H 1.369 -0.765 2.293
H 0.255 -1.949 0.144
H -0.480 -0.393 -0.136
H -2.346 -2.440 0.102
H -2.963 -0.878 0.614
H -3.138 -2.277 1.695

NNc1nc(CCO)oc1/C(S)=N/O:

| conformer | shape | ΔE (eV) |
| --- | --- | --- |
| 1 | H15-N1-N2-C3 34°; N1-N2-C3-N4 31°; N4-C5-C6-C7 -17°; C5-C6-C7-O8 64°; C6-C7-O8-H22 -61°; hydrogen bond O8-H···N4 2.12 Å | 0.000 |
| 2 | H15-N1-N2-C3 33°; N1-N2-C3-N4 31°; N4-C5-C6-C7 -17°; C5-C6-C7-O8 63°; C6-C7-O8-H22 -62°; hydrogen bond N2-H···N13 2.30 Å; hydrogen bond O8-H···N4 2.12 Å | 0.012 |
| 3 | H15-N1-N2-C3 82°; N1-N2-C3-N4 -30°; N4-C5-C6-C7 -120°; C5-C6-C7-O8 -72°; C6-C7-O8-H22 59° | 0.091 |
| 4 | H15-N1-N2-C3 -33°; N1-N2-C3-N4 -31°; N4-C5-C6-C7 114°; C5-C6-C7-O8 -56°; C6-C7-O8-H22 -58° | 0.131 |
| 5 | H15-N1-N2-C3 -32°; N1-N2-C3-N4 -31°; N4-C5-C6-C7 -61°; C5-C6-C7-O8 -65°; C6-C7-O8-H22 169° | 0.135 |